Computed conformers (isolated molecules, atoms numbered as in the SMILES, hydrogens last, from a machine-learned potential, ±0.1 kcal/mol)

**CCc1ccc2cc(OC(C)=O)oc2c1**

| conformer | shape | energy above the lowest (kcal/mol) |
| --- | --- | --- |
| 1 | C1-C2-C3-C4 88°; C7-C8-O9-C10 -1°; C8-O9-C10-C11 180° | 0.00 |
| 2 | C1-C2-C3-C4 83°; C7-C8-O9-C10 -106°; C8-O9-C10-C11 -176° | 0.62 |
| 3 | C1-C2-C3-C4 84°; C7-C8-O9-C10 105°; C8-O9-C10-C11 176° | 0.65 |
| 4 | C1-C2-C3-C4 6°; C7-C8-O9-C10 -2°; C8-O9-C10-C11 179° | 1.08 |

**C/C(=N/OB(O)O)N(N)c1nnon1**

| conformer | shape | energy above the lowest (kcal/mol) |
| --- | --- | --- |
| 1 | C2-N3-O4-B5 -172°; N3-O4-B5-O6 0°; O4-B5-O6-H18 0°; O4-B5-O7-H19 -179°; C1-C2-N8-N9 50°; hydrogen bond O6-H···N3 2.15 Å | 0.00 |
| 2 | C2-N3-O4-B5 -174°; N3-O4-B5-O6 0°; O4-B5-O6-H18 0°; O4-B5-O7-H19 -180°; C1-C2-N8-N9 27°; hydrogen bond O6-H···N3 2.14 Å | 1.07 |
| 3 | C2-N3-O4-B5 -176°; N3-O4-B5-O6 -3°; O4-B5-O6-H18 1°; O4-B5-O7-H19 -4°; C1-C2-N8-N9 127°; hydrogen bond O6-H···N3 2.15 Å; hydrogen bond N9-H···O4 2.06 Å | 3.01 |

**C/C(=N\OB(O)O)N(N)c1nnon1**

| conformer | shape | energy above the lowest (kcal/mol) |
| --- | --- | --- |
| 1 | C2-N3-O4-B5 -171°; N3-O4-B5-O6 3°; O4-B5-O6-H18 0°; O4-B5-O7-H19 -179°; C1-C2-N8-N9 -53°; hydrogen bond O6-H···N3 2.16 Å | 0.00 |
| 2 | C2-N3-O4-B5 178°; N3-O4-B5-O6 -1°; O4-B5-O6-H18 0°; O4-B5-O7-H19 -1°; C1-C2-N8-N9 -174°; hydrogen bond O6-H···N3 2.16 Å | 1.05 |
| 3 | C2-N3-O4-B5 -178°; N3-O4-B5-O6 -179°; O4-B5-O6-H18 0°; O4-B5-O7-H19 0°; C1-C2-N8-N9 171°; hydrogen bond O7-H···N3 2.16 Å | 2.35 |
| 4 | C2-N3-O4-B5 -179°; N3-O4-B5-O6 180°; O4-B5-O6-H18 179°; O4-B5-O7-H19 180°; C1-C2-N8-N9 -180° | 7.59 |

**C=CO[C@@H](O)/C=C/CCO**

| conformer | shape | energy above the lowest (kcal/mol) |
| --- | --- | --- |
| 1 | C1-C2-O3-C4 -7°; C2-O3-C4-O5 71°; O3-C4-O5-H15 65°; O3-C4-C6-C7 124°; C6-C7-C8-C9 105° | 0.00 |
| 2 | C1-C2-O3-C4 -1°; C2-O3-C4-O5 166°; O3-C4-O5-H15 -55°; O3-C4-C6-C7 122°; C6-C7-C8-C9 105° | 0.22 |
| 3 | C1-C2-O3-C4 5°; C2-O3-C4-O5 158°; O3-C4-O5-H15 77°; O3-C4-C6-C7 -16°; C6-C7-C8-C9 -112° | 0.40 |
| 4 | C1-C2-O3-C4 -10°; C2-O3-C4-O5 72°; O3-C4-O5-H15 70°; O3-C4-C6-C7 0°; C6-C7-C8-C9 -117° | 0.96 |
| 5 | C1-C2-O3-C4 -9°; C2-O3-C4-O5 71°; O3-C4-O5-H15 65°; O3-C4-C6-C7 -140°; C6-C7-C8-C9 115° | 0.97 |